Calculated hydrogenation of the C=N bond with [H][H] by substituent (isolated molecules, 298.15 K, machine-learned potential, ±2 kJ/mol):

substituent: molecule, product, reaction enthalpy (kJ/mol)
H: COC(=O)C(C)=N, COC(=O)C(C)N, -94
propynyl: CC#CCC(=N)C(=O)OC, CC#CCC(N)C(=O)OC, -105
methylsulfinyl: COC(=O)C(=N)CS(C)=O, COC(=O)C(N)CS(C)=O, -97
methyl: CCC(=N)C(=O)OC, CCC(N)C(=O)OC, -94
formyl: COC(=O)C(=N)CC=O, COC(=O)C(N)CC=O, -102
trimethylsilyl: COC(=O)C(=N)C[Si](C)(C)C, COC(=O)C(N)C[Si](C)(C)C, -87